## Calculated conformers (gas phase, atoms numbered as in the SMILES, hydrogens last, ±0.4 kJ/mol)

### Cc1ccc(/C=C\C=C\Cl)cc1

conformer,shape,ΔE (kJ/mol)
1,C4-C5-C6-C7 40°; C6-C7-C8-C9 -175°,0.0
2,C4-C5-C6-C7 44°; C6-C7-C8-C9 39°,15.8

### CC(C)[C@@]1(N(C)C)C[C@@H](S(=O)(=O)CN)CO1

conformer,shape,ΔE (kJ/mol)
1,C1-C2-C4-N5 -60°; C2-C4-N5-C6 -53°; C8-C9-S10-O11 -179°; C9-S10-C13-N14 -60°; S10-C13-N14-H35 -67°,0.0
2,C1-C2-C4-N5 -60°; C2-C4-N5-C6 -179°; C8-C9-S10-O11 62°; C9-S10-C13-N14 68°; S10-C13-N14-H35 -70°,0.3
3,C1-C2-C4-N5 169°; C2-C4-N5-C6 -176°; C8-C9-S10-O11 62°; C9-S10-C13-N14 178°; S10-C13-N14-H35 60°,6.0
4,C1-C2-C4-N5 47°; C2-C4-N5-C6 -175°; C8-C9-S10-O11 49°; C9-S10-C13-N14 -68°; S10-C13-N14-H35 -51°,6.8
5,C1-C2-C4-N5 169°; C2-C4-N5-C6 58°; C8-C9-S10-O11 61°; C9-S10-C13-N14 60°; S10-C13-N14-H35 67°,7.9